**Calculated conformers (gas phase, atoms numbered as in the SMILES, hydrogens last, machine-learned potential, ±0.4 kJ/mol)**

**C[C@@H]1C[C@H](CN)[C@@]2(F)CCOCC[C@H]2C1**

conformer: shape | energy above the lowest (kJ/mol)
- 1: C3-C4-C5-N6 59°; C4-C5-N6-H25 168°; C1 on C2 equatorial; C5 on C4 equatorial; F8 on C7 axial; C9 on C7 equatorial; C13 on C14 axial | 0.00
- 2: C3-C4-C5-N6 60°; C4-C5-N6-H25 -75°; C1 on C2 equatorial; C5 on C4 equatorial; F8 on C7 axial; C9 on C7 equatorial; C13 on C14 axial | 3.45
- 3: C3-C4-C5-N6 149°; C4-C5-N6-H25 86°; C1 on C2 equatorial; C5 on C4 equatorial; F8 on C7 axial; C9 on C7 equatorial; C13 on C14 axial | 5.59
- 4: C3-C4-C5-N6 149°; C4-C5-N6-H25 -71°; C1 on C2 equatorial; C5 on C4 equatorial; F8 on C7 axial; C9 on C7 equatorial; C13 on C14 axial | 6.54
- 5: C3-C4-C5-N6 149°; C4-C5-N6-H25 64°; C1 on C2 equatorial; C5 on C4 equatorial; F8 on C7 axial; C9 on C7 equatorial; C13 on C14 axial | 11.25

**C[C@@H]1C[C@@H](CN)N1[C@@H](N)CC(=O)CC(=O)O**

- 1: C3-C4-C5-N6 46°; C4-C5-N6-H26 164°; C4-N7-C8-N9 47°; N7-C8-N9-H29 -164°; N7-C8-C10-C11 -74°; hydrogen bond O16-H···N6 1.83 Å | 0.00
- 2: C3-C4-C5-N6 59°; C4-C5-N6-H26 -156°; C4-N7-C8-N9 33°; N7-C8-N9-H29 -87°; N7-C8-C10-C11 46°; hydrogen bond N6-H···O15 2.13 Å; hydrogen bond O16-H···N6 1.85 Å | 2.48
- 3: C3-C4-C5-N6 -74°; C4-C5-N6-H26 57°; C4-N7-C8-N9 164°; N7-C8-N9-H29 -74°; N7-C8-C10-C11 -76° | 17.23
- 4: C3-C4-C5-N6 52°; C4-C5-N6-H26 172°; C4-N7-C8-N9 64°; N7-C8-N9-H29 44°; N7-C8-C10-C11 157° | 18.60
- 5: C3-C4-C5-N6 46°; C4-C5-N6-H26 168°; C4-N7-C8-N9 -38°; N7-C8-N9-H29 -74°; N7-C8-C10-C11 58°; hydrogen bond O16-H···O12 1.75 Å | 18.87